Proton affinities (calculated, isolated molecules, 298.15 K, machine-learned potential, ±0.02 eV):

**CS(=O)(=O)CCCCCS(C)(=O)=O**

ion formed: atom, proton affinity (eV)
- CS(=O)(=O)CCCCCS(C)(=O)=[OH+]: O, 9.295

**CC(=O)c1nc(Cl)n[nH]1**

- CC(=O)c1[nH]nc(Cl)[nH+]1: N, 8.827
- CC(=O)c1nc(Cl)[nH+][nH]1: N, 8.531

**C=C(O)CSC**

- C=C(O)C[SH+]C: S, 8.769

**O=C(OCc1ccccc1)C(O)CO**

- OCC(O)C(=[OH+])OCc1ccccc1: O, 8.909
- O=C(OCc1ccccc1)C([OH2+])CO: O, 8.620
- O=C([OH+]Cc1ccccc1)C(O)CO: O, 8.357

**FC(F)(F)CNCBr**

- FC(F)(F)C[NH2+]CBr: N, 8.587

**CC(=O)Nc1cnccc1[N+](=O)[O-]**

- CC(=O)Nc1c[nH+]ccc1[N+](=O)[O-]: N, 9.396
- CC(=[OH+])Nc1cnccc1[N+](=O)[O-]: O, 8.830

**CC(=S)c1ccc(C#N)cc1**

- CC(=[SH+])c1ccc(C#N)cc1: S, 8.691
- CC(=S)c1ccc(C#[NH+])cc1: N, 8.358

**CC(=O)Nc1nc2c(c(Cl)c1N)CCCCC2**

- CC(=O)Nc1[nH+]c2c(c(Cl)c1N)CCCCC2: N, 10.217
- CC(=[OH+])Nc1nc2c(c(Cl)c1N)CCCCC2: O, 9.915
- CC(=O)Nc1nc2c(c(Cl)c1[NH3+])CCCCC2: N, 9.741

**NC(=O)C1COC(O)C1**

- NC(=[OH+])C1COC(O)C1: O, 9.517